Calculated positions (Å), relaxed molecules. Atoms in no particular order

17
C6H7NO3
O -1.416 -1.528 1.703
N 0.851 2.458 -0.955
H -2.737 -1.736 0.050
C -1.962 -1.098 0.450
C 0.596 -0.693 0.515
H -2.130 -0.032 0.370
C 1.038 -0.206 -0.914
O 1.267 2.500 -2.106
H 0.001 1.275 1.739
H 1.417 -1.132 1.083
O 0.524 3.421 -0.276
C -0.594 -1.603 0.541
C 0.737 1.152 -0.360
H -0.406 -2.617 0.201
H 0.388 -0.532 -1.723
H 2.078 -0.392 -1.170
C 0.348 0.765 0.855

Bonds of each atom but hydrogen, with their lengths:
O1: C4 1.433, C12 1.425
N2: O8 1.225, O11 1.223, C13 1.440
C4: O1 1.433, H3 1.081, H6 1.082, C12 1.461
C5: C7 1.573, H10 1.091, C12 1.498, C17 1.518
C7: C5 1.573, C13 1.497, H15 1.088, H16 1.087
O8: N2 1.225
O11: N2 1.223
C12: O1 1.425, C4 1.461, C5 1.498, H14 1.086
C13: N2 1.440, C7 1.497, C17 1.333
C17: C5 1.518, H9 1.078, C13 1.333

Double bonds: N2=O11, C13=C17

SMILES: O=[N+]([O-])C1=C[C@@H]([C@@H]2CO2)C1

Atoms in the order of the SMILES: O11, N2, O8, C13, C17, C5, C12, C4, O1, C7


27
C11H14O2
C -1.820 -0.376 -0.415
H 4.177 0.761 -0.975
H 2.324 0.703 1.467
H -0.157 2.631 1.358
C 0.105 1.071 -0.091
H 1.726 1.273 -1.465
C -0.511 -0.008 -0.722
C -2.442 -1.573 -1.097
H -3.523 -1.554 -0.978
H 4.180 1.950 0.325
H 4.656 0.285 0.652
C 3.966 0.908 0.085
H 2.329 -0.491 0.190
C -1.923 1.427 1.179
C -0.618 1.785 0.864
C -1.894 -2.839 -0.494
O -0.937 -3.446 -0.898
C 2.520 0.563 0.402
H -2.133 -3.988 0.957
H -3.539 0.063 0.792
O -2.582 -3.210 0.605
C 1.534 1.415 -0.398
H -2.475 1.991 1.917
C -2.524 0.345 0.544
H 0.038 -0.577 -1.464
H 1.713 2.470 -0.181
H -2.192 -1.581 -2.156

Bonds of each atom but hydrogen, with their lengths:
C1: C7 1.394, C8 1.512, C24 1.391
C5: C7 1.394, C15 1.394, C22 1.502
C7: C1 1.394, C5 1.394, H25 1.084
C8: C1 1.512, H9 1.088, C16 1.506, H27 1.088
C12: H2 1.091, H10 1.090, H11 1.089, C18 1.520
C14: C15 1.389, H23 1.080, C24 1.391
C15: H4 1.083, C5 1.394, C14 1.389
C16: C8 1.506, O17 1.203, O21 1.349
O17: C16 1.203
C18: H3 1.092, C12 1.520, H13 1.092, C22 1.529
O21: C16 1.349, H19 0.965
C22: C5 1.502, H6 1.093, C18 1.529, H26 1.092
C24: C1 1.391, C14 1.391, H20 1.082

Double bond: C16=O17
Aromatic bonds: C1:C7, C1:C24, C5:C7, C5:C15, C14:C15, C14:C24

SMILES: CCCc1cccc(CC(=O)O)c1

Atoms in the order of the SMILES: C12, C18, C22, C5, C15, C14, C24, C1, C8, C16, O17, O21, C7


24
C8H10O6
O 1.619 -1.187 -0.148
H 1.875 2.944 1.525
C -2.002 -0.853 0.244
C -1.789 0.623 0.430
C -1.078 -2.849 -1.068
H -1.629 -1.397 1.112
O 1.560 0.609 -1.488
H -1.947 -3.393 -0.701
H -0.838 -3.147 -2.084
H 2.268 0.427 1.684
O -0.960 -0.612 -1.887
H 1.411 2.728 -0.159
C -0.005 2.055 1.231
C -1.304 -1.369 -1.007
C 2.256 0.960 0.737
O -0.468 0.828 0.776
H 1.084 -0.012 -2.058
O -0.661 2.808 1.877
H -3.070 -1.046 0.145
O -2.587 1.487 0.259
C 1.778 -0.005 -0.318
H 3.284 1.231 0.490
C 1.432 2.246 0.819
H -0.232 -3.077 -0.418

Bonds of each atom but hydrogen, with their lengths:
O1: C21 1.205
C3: C4 1.503, H6 1.090, C14 1.523, H19 1.090
C4: C3 1.503, O16 1.381, O20 1.189
C5: H8 1.089, H9 1.086, C14 1.498, H24 1.091
O7: H17 0.968, C21 1.339
O11: C14 1.211
C13: O16 1.388, O18 1.189, C23 1.507
C14: C3 1.523, C5 1.498, O11 1.211
C15: H10 1.087, C21 1.508, H22 1.091, C23 1.530
O16: C4 1.381, C13 1.388
O18: C13 1.189
O20: C4 1.189
C21: O1 1.205, O7 1.339, C15 1.508
C23: H2 1.087, H12 1.091, C13 1.507, C15 1.530

Double bonds: O1=C21, C4=O20, O11=C14, C13=O18

SMILES: CC(=O)CC(=O)OC(=O)CCC(=O)O

Atoms in the order of the SMILES: C5, C14, O11, C3, C4, O20, O16, C13, O18, C23, C15, C21, O1, O7


21
C7H10FNO2
H 0.524 0.904 0.811
C -1.016 -0.393 0.197
C -0.324 0.301 1.103
C -0.675 0.270 2.553
H 1.269 -0.048 -1.082
H -1.559 -0.342 2.738
O 0.045 -0.363 4.707
H -0.910 1.269 2.931
H 0.784 0.068 -5.172
C 0.638 -0.334 -3.118
H 0.811 -0.686 5.198
H 0.436 1.524 -4.079
C 0.615 0.465 -4.182
H -1.497 -0.630 -1.775
H -1.883 -0.969 0.498
C 0.401 0.137 -1.717
N -0.710 -0.524 -1.157
C 0.442 -0.254 3.421
O 1.554 -0.532 3.061
H 0.826 -1.394 -3.215
F 0.232 1.530 -1.718

Bonds of each atom but hydrogen, with their lengths:
C2: C3 1.335, H15 1.084, N17 1.394
C3: H1 1.081, C2 1.335, C4 1.492
C4: C3 1.492, H6 1.091, H8 1.094, C18 1.509
O7: H11 0.965, C18 1.350
C10: C13 1.331, C16 1.497, H20 1.081
C13: H9 1.080, C10 1.331, H12 1.079
C16: H5 1.091, C10 1.497, N17 1.409, F21 1.403
N17: C2 1.394, H14 1.006, C16 1.409
C18: C4 1.509, O7 1.350, O19 1.201
O19: C18 1.201
F21: C16 1.403

Double bonds: C2=C3, C10=C13, C18=O19

SMILES: C=C[C@@H](F)N/C=C/CC(=O)O

Atoms in the order of the SMILES: C13, C10, C16, F21, N17, C2, C3, C4, C18, O19, O7


16
C5H7N3O
C -0.136 -0.984 -1.196
O 1.010 -1.388 -1.176
H 0.730 -0.764 1.347
H -0.234 0.788 2.831
C 0.154 0.067 0.964
C -1.094 -1.286 -2.318
C 0.737 1.429 1.130
N -0.471 1.003 1.870
H -1.581 0.113 -0.183
H -1.984 -0.662 -2.297
C 1.972 1.564 1.860
H -1.391 -2.331 -2.247
H -0.572 -1.149 -3.261
N 2.944 1.668 2.480
N -0.640 -0.235 -0.171
H 0.559 2.169 0.365

Bonds of each atom but hydrogen, with their lengths:
C1: O2 1.215, C6 1.506, N15 1.366
O2: C1 1.215
C5: H3 1.081, C7 1.491, N8 1.445, N15 1.418
C6: C1 1.506, H10 1.087, H12 1.089, H13 1.087
C7: C5 1.491, N8 1.479, C11 1.441, H16 1.079
N8: H4 1.013, C5 1.445, C7 1.479
C11: C7 1.441, N14 1.158
N14: C11 1.158
N15: C1 1.366, C5 1.418, H9 1.003

Double bond: C1=O2
Triple bond: C11#N14

SMILES: CC(=O)N[C@@H]1N[C@H]1C#N

Atoms in the order of the SMILES: C6, C1, O2, N15, C5, N8, C7, C11, N14


17
C7H9Cl
C -0.574 1.368 0.859
C 0.297 -0.942 0.459
C -1.172 0.158 -1.240
H 2.211 -0.415 -0.406
H -0.087 -1.781 1.053
C 1.783 -1.217 0.194
H -1.688 0.137 -2.191
H -2.332 1.694 -0.313
C 0.128 0.310 1.261
H 2.335 -1.282 1.131
H -0.420 -1.778 -1.453
H -0.641 2.254 1.476
C -0.468 -0.895 -0.826
H 0.630 0.343 2.221
C -1.290 1.411 -0.446
H 1.911 -2.157 -0.343
Cl -0.622 2.792 -1.434

Bonds of each atom but hydrogen, with their lengths:
C1: C9 1.332, H12 1.082, C15 1.489
C2: H5 1.097, C6 1.534, C9 1.496, C13 1.496
C3: H7 1.082, C13 1.333, C15 1.488
C6: C2 1.534, H4 1.089, H10 1.089, H16 1.090
C9: C1 1.332, C2 1.496, H14 1.084
C13: C2 1.496, C3 1.333, H11 1.084
C15: C1 1.489, C3 1.488, H8 1.088, Cl17 1.825
Cl17: C15 1.825

Double bonds: C1=C9, C3=C13

SMILES: C[C@H]1C=C[C@@H](Cl)C=C1

Atoms in the order of the SMILES: C6, C2, C9, C1, C15, Cl17, C3, C13


25
C9H12O4
H 0.462 1.105 1.177
C 0.540 -0.904 1.907
O -1.615 2.079 2.744
C 0.179 -2.119 1.505
C -2.223 0.854 3.177
H 1.429 -0.769 2.514
H -0.093 0.962 3.690
C 0.245 0.107 -1.170
O 0.328 0.141 -2.556
C 1.573 0.089 -3.087
C -0.975 0.149 -0.638
H -1.858 0.182 -1.258
H -0.700 -2.264 0.893
H -2.892 0.405 2.457
O -1.284 0.153 0.684
H 0.761 -2.988 1.772
C -0.221 0.355 1.595
H -2.538 0.846 4.213
C 1.501 0.147 -4.582
H 2.499 0.049 -4.992
O 2.576 0.014 -2.430
H 0.858 -0.648 -4.953
C -0.800 0.924 2.868
H 1.182 0.034 -0.646
H 1.064 1.096 -4.887

Bonds of each atom but hydrogen, with their lengths:
C2: C4 1.330, H6 1.085, C17 1.504
O3: C5 1.434, C23 1.419
C4: C2 1.330, H13 1.081, H16 1.079
C5: O3 1.434, H14 1.081, H18 1.083, C23 1.458
C8: O9 1.389, C11 1.332, H24 1.076
O9: C8 1.389, C10 1.355
C10: O9 1.355, C19 1.498, O21 1.201
C11: C8 1.332, H12 1.079, O15 1.358
O15: C11 1.358, C17 1.414
C17: H1 1.097, C2 1.504, O15 1.414, C23 1.510
C19: C10 1.498, H20 1.083, H22 1.088, H25 1.088
O21: C10 1.201
C23: O3 1.419, C5 1.458, H7 1.085, C17 1.510

Double bonds: C2=C4, C8=C11, C10=O21

SMILES: C=C[C@@H](O/C=C/OC(C)=O)[C@@H]1CO1

Atoms in the order of the SMILES: C4, C2, C17, O15, C11, C8, O9, C10, C19, O21, C23, C5, O3


20
C5H10O4S
H -0.869 -0.488 -1.992
C -0.188 0.069 -1.352
C -0.713 1.470 -1.205
H -0.671 -1.156 2.813
H 2.488 -0.585 0.441
H 2.092 1.043 -0.168
H -2.117 -1.379 -0.107
O -1.858 1.757 -0.972
H -0.179 3.255 -1.231
H 2.396 0.795 1.559
O 0.539 -1.861 -0.276
S -1.412 -1.971 2.056
C -1.478 -0.876 0.616
O 0.602 0.116 0.953
C -0.100 -0.651 0.000
H 0.797 0.075 -1.811
H 0.383 -2.429 0.492
O 0.250 2.399 -1.360
C 1.974 0.348 0.664
H -1.935 0.072 0.881

Bonds of each atom but hydrogen, with their lengths:
C2: H1 1.088, C3 1.503, C15 1.534, H16 1.087
C3: C2 1.503, O8 1.203, O18 1.347
O8: C3 1.203
O11: C15 1.396, H17 0.968
S12: H4 1.337, C13 1.810
C13: H7 1.088, S12 1.810, C15 1.526, H20 1.085
O14: C15 1.410, C19 1.421
C15: C2 1.534, O11 1.396, C13 1.526, O14 1.410
O18: C3 1.347, H9 0.966
C19: H5 1.088, H6 1.090, H10 1.086, O14 1.421

Double bond: C3=O8

SMILES: CO[C@@](O)(CS)CC(=O)O

Atoms in the order of the SMILES: C19, O14, C15, O11, C13, S12, C2, C3, O8, O18